## Isomers (calculated, gas phase, 298.15 K)

### C5H7N3 (±0.008 eV)

isomer: ΔH relative to the lowest isomer listed (eV)
[N-]=[N+]=N/C=C/C1CC1: 0.023
[N-]=[N+]=N/C=C\C1CC1: 0.000

### C12H9N3 (±0.03 eV)

C#Cc1ncnc2cn(C#C)c(CC)c12: 4.004
C=Cc1nc[nH]c1C#Cc1ccccn1: 1.848
C#CCc1nccc(-c2ccncc2)n1: 1.667
N#Cc1ccc(Cc2ccccc2)nn1: 1.159
N#Cc1ncc(Cc2ccccc2)cn1: 0.347
N#Cc1cccc(Cc2ncccn2)c1: 0.000

### C7H9NO3 (±0.02 eV)

CC(=O)[C@H]1C(=O)N[C@@H]1[C@@H]1CO1: 2.646
C[C@H]1C(=O)NC(=O)[C@@H]1[C@H]1CO1: 1.287
C=CC[C@H]1C(=O)NC(=O)[C@@H]1O: 0.874
CC(=O)[C@H]1C(=O)NC(=O)[C@@H]1C: 0.010
CC(=O)C[C@H]1CC(=O)NC1=O: 0.000

### C8H12OS (±0.009 eV)

CS/C(=C/[C@H]1CO1)C1CC1: 0.043
CS/C(=C\[C@H]1CO1)C1CC1: 0.000

### C15H18N4O3 (±0.014 eV)

N#C[C@H]1CCC[C@H](NC(=O)c2ccnnc2)CC[C@H]1C(=O)O: 0.070
N#C[C@H]1CCC[C@H](NC(=O)c2ccnnc2)CC[C@@H]1C(=O)O: 0.043
N#C[C@H]1CCC[C@@H](NC(=O)c2ccnnc2)CC[C@@H]1C(=O)O: 0.012
N#C[C@H]1CCC[C@@H](NC(=O)c2ccnnc2)CC[C@H]1C(=O)O: 0.000

### C4H6BrNO (±0.007 eV)

NC(=O)C/C=C/Br: 0.083
NC(=O)C/C=C\Br: 0.000

### C15H18N2OS (±0.04 eV)

CN(C)c1cccc(CS[C@H]2CCc3ocnc32)c1: 1.352
CC(C)OCCc1cncnc1Sc1ccccc1: 0.664
CC(C)n1ccc(SCNC(=O)c2ccccc2)c1: 0.000

### C6H12O3S (±0.009 eV)

CS(=O)(=O)[C@H]1CC[C@H](O)C1: 0.062
CS(=O)(=O)[C@H]1CC[C@@H](O)C1: 0.000